# Reaction enthalpies from bond strengths, calculated (gas phase, 298.15 K, bond dissociation enthalpies in kcal/mol, ±0.5 kcal/mol)

COC1CC(N(C)C)CO1 + hydrogen bromide (Br) -> CN(C)C1COC(Br)C1 + methanol (CO); broken C-O in COC1CC(N(C)C)CO1 89.8, Br-H in hydrogen bromide (Br) 87.2; formed C-Br in CN(C)C1COC(Br)C1 69.4, O-H in methanol (CO) 104.7; ΔH 177.0 - 174.1 = 2.9 kcal/mol

CCCNC(=O)C(N)NC(C)=O + hydrogen fluoride (F) -> CCCNC(=O)C(N)F + acetamide (CC(N)=O); broken C-N in CCCNC(=O)C(N)NC(C)=O 90.4, F-H in hydrogen fluoride (F) 136.3; formed C-F in CCCNC(=O)C(N)F 105.1, N-H in acetamide (CC(N)=O) 111.6; ΔH 226.7 - 216.7 = 10.0 kcal/mol